Conformers (computed, gas phase, atoms numbered as in the SMILES, hydrogens last, from a machine-learned potential, ±0.4 kJ/mol)

C=C(c1ccccc1[C@](N)(O)c1cccc(C#CO)c1)C(C)(C)C:

conformer,shape,relative energy (kJ/mol)
1,C1-C2-C3-C4 98°; C7-C8-C9-N10 -10°; C8-C9-N10-H31 174°; C8-C9-O11-H33 -57°; C8-C9-C12-C13 146°,0.00
2,C1-C2-C3-C4 98°; C7-C8-C9-N10 -88°; C8-C9-N10-H31 48°; C8-C9-O11-H33 66°; C8-C9-C12-C13 -107°,1.55
3,C1-C2-C3-C4 103°; C7-C8-C9-N10 130°; C8-C9-N10-H31 -53°; C8-C9-O11-H33 177°; C8-C9-C12-C13 -145°,3.62
4,C1-C2-C3-C4 -98°; C7-C8-C9-N10 -10°; C8-C9-N10-H31 -64°; C8-C9-O11-H33 55°; C8-C9-C12-C13 131°,4.33

C=C(c1ccccn1)P(C)C:

conformer,shape,relative energy (kJ/mol)
1,C1-C2-C3-C4 -152°; C1-C2-P9-C10 -115°,0.00
2,C1-C2-C3-C4 -45°; C1-C2-P9-C10 -109°,2.56